A relaxed molecule: calculated positions (Å); atoms in the order of the SMILES, hydrogens last

C=CC/C(Br)=N/O:

13
C=CC/C(Br)=N/O
C -0.966 2.219 0.455
C -0.211 1.155 0.714
C -0.628 -0.255 0.419
C 0.303 -0.934 -0.539
Br 0.313 -0.286 -2.316
N 1.044 -1.884 -0.141
O 1.866 -2.412 -1.126
H -0.630 3.219 0.689
H -1.942 2.114 -0.002
H 0.768 1.282 1.162
H -1.635 -0.265 0.002
H -0.624 -0.853 1.332
H 2.338 -3.099 -0.649